## Calculated proton affinities (isolated molecules, 298.15 K, ±0.6 kcal/mol)

### CS(=O)(=O)CCc1cccc(S)c1

ion formed                    atom  proton affinity (kcal/mol)
CS(=O)(=[OH+])CCc1cccc(S)c1   O     201.6
CS(=O)(=O)CCc1cccc([SH2+])c1  S     195.0

### CS(=O)(=O)CCc1cccc([N+](=O)[O-])c1

ion formed                              atom  proton affinity (kcal/mol)
CS(=O)(=[OH+])CCc1cccc([N+](=O)[O-])c1  O     199.4

### CS(=O)(=O)c1cccc(CCC#N)c1

ion formed                     atom  proton affinity (kcal/mol)
CS(=O)(=[OH+])c1cccc(CCC#N)c1  O     206.7

### CS(=O)(=O)c1cccc(CCC(N)=O)c1

ion formed                        atom  proton affinity (kcal/mol)
CS(=O)(=O)c1cccc(CCC(N)=[OH+])c1  O     215.7
CS(=O)(=[OH+])c1cccc(CCC(N)=O)c1  O     209.8

### CS(=O)(=O)c1cccc(CCC2CC2)c1

ion formed                       atom  proton affinity (kcal/mol)
CS(=O)(=[OH+])c1cccc(CCC2CC2)c1  O     200.7

### CS(=O)(=O)c1cccc(CCCN)c1

ion formed                     atom  proton affinity (kcal/mol)
CS(=O)(=O)c1cccc(CCC[NH3+])c1  N     229.1

### CS(=O)(=O)c1cccc(CCCO)c1

ion formed                     atom  proton affinity (kcal/mol)
CS(=O)(=[OH+])c1cccc(CCCO)c1   O     206.9
CS(=O)(=O)c1cccc(CCC[OH2+])c1  O     206.7

### CS(=O)(=O)c1cccc(CCF)c1

ion formed                   atom  proton affinity (kcal/mol)
CS(=O)(=[OH+])c1cccc(CCF)c1  O     200.1

### CS(=O)(=O)c1cccc(CCN)c1

ion formed                    atom  proton affinity (kcal/mol)
CS(=O)(=O)c1cccc(CC[NH3+])c1  N     220.8
CS(=O)(=[OH+])c1cccc(CCN)c1   O     202.6

### CS(=O)(=O)c1cccc(CCO)c1

ion formed                    atom  proton affinity (kcal/mol)
CS(=O)(=[OH+])c1cccc(CCO)c1   O     202.1
CS(=O)(=O)c1cccc(CC[OH2+])c1  O     191.0

### CS(=O)(=O)c1cccc(CC[N+](=O)[O-])c1

ion formed                              atom  proton affinity (kcal/mol)
CS(=O)(=[OH+])c1cccc(CC[N+](=O)[O-])c1  O     202.9

### CS(=O)(=O)c1cccc(CCc2ccccc2)c1

ion formed                          atom  proton affinity (kcal/mol)
CS(=O)(=[OH+])c1cccc(CCc2ccccc2)c1  O     205.7